**Calculated conformers of O=C(Oc1ccc(C#Cn2cnnn2)nc1)c1ccccc1 (isolated molecules, atoms numbered as in the SMILES, hydrogens last, ±0.4 kJ/mol)**

conformer	shape	energy above the lowest (kJ/mol)
1	O1-C2-O3-C4 0°; C2-O3-C4-C5 51°; O1-C2-C17-C18 -1°	0.00
2	O1-C2-O3-C4 0°; C2-O3-C4-C5 -54°; O1-C2-C17-C18 178°	0.07
3	O1-C2-O3-C4 2°; C2-O3-C4-C5 -121°; O1-C2-C17-C18 -177°	1.34
4	O1-C2-O3-C4 2°; C2-O3-C4-C5 -123°; O1-C2-C17-C18 -179°	5.44